Bonds broken and formed, computed (gas phase, 298.15 K, bond dissociation enthalpies in kJ/mol, from a machine-learned potential, ±2 kJ/mol)

CC(C)c1cocc1S(C)(=O)=O + chlorine, ClCl → hydrogen chloride, Cl + CC(C)(Cl)c1cocc1S(C)(=O)=O; broken H-C in CC(C)c1cocc1S(C)(=O)=O 374, Cl-Cl in chlorine, ClCl 242; formed H-Cl in hydrogen chloride, Cl 431, C-Cl in CC(C)(Cl)c1cocc1S(C)(=O)=O 312; ΔH 616 - 743 = -127 kJ/mol

CCC(=O)Nc1cccc(F)c1 + chloromethane, CCl → methane, C + O=C(CCCl)Nc1cccc(F)c1; broken H-C in CCC(=O)Nc1cccc(F)c1 424, C-Cl in chloromethane, CCl 350; formed H-C in methane, C 438, C-Cl in O=C(CCCl)Nc1cccc(F)c1 352; ΔH 774 - 790 = -16 kJ/mol

[N-]=[N+]=NC(=O)c1ccc(CN)o1 + methane, C → ethylamine, CCN + 2-azidocarbonylfuran, [N-]=[N+]=NC(=O)c1ccco1; broken C-C in [N-]=[N+]=NC(=O)c1ccc(CN)o1 442, C-H in methane, C 438; formed C-C in ethylamine, CCN 345, C-H in 2-azidocarbonylfuran, [N-]=[N+]=NC(=O)c1ccco1 503; ΔH 880 - 848 = 32 kJ/mol